Relaxed molecules, calculated positions (Å). Atoms in the order of the SMILES, hydrogens last

**CN(C)/C=C/C=C/CF**

21
CN(C)/C=C/C=C/CF
C 1.062 -2.399 1.976
N 0.883 -0.990 1.695
C 2.094 -0.205 1.752
C -0.032 -0.673 0.719
C -0.007 0.394 -0.109
C -1.090 0.650 -1.031
C -1.153 1.687 -1.880
C -2.299 1.903 -2.795
F -1.886 1.815 -4.129
H 0.094 -2.894 1.984
H 1.698 -2.893 1.231
H 1.520 -2.519 2.956
H 1.848 0.851 1.840
H 2.665 -0.501 2.629
H 2.720 -0.343 0.861
H -0.868 -1.361 0.666
H 0.824 1.085 -0.103
H -1.913 -0.061 -1.024
H -0.348 2.412 -1.917
H -2.739 2.893 -2.679
H -3.070 1.146 -2.642

Double bonds: C4=C5, C6=C7

**CC[C@H]1C=C(CCl)C1**

19
CC[C@H]1C=C(CCl)C1
C -1.496 -0.735 -2.195
C -1.101 -1.099 -0.771
C -0.833 0.132 0.076
C -0.262 -0.104 1.460
C 0.887 0.535 1.199
C 2.102 0.820 1.992
Cl 3.540 0.052 1.233
C 0.509 0.882 -0.225
H -2.422 -0.161 -2.206
H -1.642 -1.621 -2.809
H -0.724 -0.126 -2.667
H -0.202 -1.720 -0.774
H -1.892 -1.692 -0.306
H -1.701 0.797 0.062
H -0.646 -0.615 2.333
H 2.025 0.420 2.998
H 2.323 1.883 2.033
H 0.414 1.946 -0.442
H 1.122 0.408 -0.992

Double bond: C4=C5